Geometry and vibrations, computed (gas phase, Å, at the energy minimum)

C=C/C=C/C=C/Br, C6H7Br:

14
C=C/C=C/C=C/Br C6H7Br
C 0.35 -1.62 -1.04
H 0.77 -3.33 0.13
Br -0.88 4.04 2.18
C 0.16 -0.69 0.05
C -0.14 0.61 -0.13
H -0.76 3.27 -0.21
H 0.24 -1.23 -2.05
C 0.65 -2.91 -0.87
H 0.27 -1.08 1.06
C -0.33 1.54 0.97
H -0.22 1.16 1.98
H 0.79 -3.58 -1.71
C -0.63 2.82 0.77
H -0.26 1.00 -1.13

Harmonic vibrations (cm^-1): 70, 85, 152, 223, 227, 279, 328, 469, 522, 652, 765, 784, 882, 923, 942, 963, 986, 1033, 1151, 1174, 1226, 1293, 1312, 1321, 1329, 1454, 1609, 1661, 1682, 3145, 3150, 3152, 3161, 3175, 3214, 3246
Zero-point energy: 285.5 kJ/mol
Entropy at 298.15 K (vibrations below 60 cm^-1 counted as 60): 378.5 J/(mol K)
Rotational constants (GHz): 19.785, 0.403, 0.395

C=C/C=C\C=C/Br, C6H7Br:

14
C=C/C=C\C=C/Br C6H7Br
C -0.26 1.77 2.31
H -1.11 2.04 2.91
C -0.42 -0.98 -1.11
H 1.68 -0.48 -1.13
C -0.36 0.92 1.28
C 0.75 -0.30 -0.60
Br 1.05 -2.28 -3.19
H -1.33 0.50 1.05
C 0.77 0.54 0.45
H -1.37 -0.81 -0.62
C -0.45 -1.81 -2.15
H -1.36 -2.30 -2.49
H 0.70 2.21 2.57
H 1.72 0.99 0.73

Harmonic vibrations (cm^-1): 44, 113, 124, 170, 294, 355, 446, 492, 649, 660, 719, 741, 832, 926, 929, 936, 988, 1024, 1046, 1167, 1230, 1277, 1318, 1349, 1409, 1474, 1593, 1654, 1678, 3149, 3158, 3171, 3182, 3192, 3235, 3246
Zero-point energy: 286.9 kJ/mol
Entropy at 298.15 K (vibrations below 60 cm^-1 counted as 60): 376.0 J/(mol K)
Rotational constants (GHz): 9.694, 0.525, 0.498

C=C/C=C\C=C\Br, C6H7Br:

14
C=C/C=C\C=C\Br C6H7Br
H -0.69 -3.35 1.42
H -1.16 -1.13 0.56
C -0.58 2.59 -0.99
H -1.44 0.85 -0.21
C 0.11 -2.70 1.09
C -0.52 1.34 -0.50
H 0.29 3.15 -1.30
H 1.63 1.21 -0.65
C 0.75 0.66 -0.34
Br -2.20 3.51 -1.21
H 1.92 -0.98 0.21
H 1.12 -3.09 1.15
C 0.91 -0.59 0.15
C -0.14 -1.48 0.61

Harmonic vibrations (cm^-1): 87, 94, 148, 169, 254, 291, 398, 405, 637, 657, 784, 786, 836, 927, 928, 948, 991, 1023, 1070, 1180, 1231, 1274, 1304, 1343, 1403, 1475, 1597, 1652, 1680, 3149, 3153, 3172, 3176, 3197, 3212, 3246
Zero-point energy: 286.4 kJ/mol
Entropy at 298.15 K (vibrations below 60 cm^-1 counted as 60): 378.8 J/(mol K)
Rotational constants (GHz): 7.151, 0.486, 0.455